Proton affinities, calculated (isolated molecules, 298.15 K, ±2 kJ/mol):

**CSCC(=O)C=CCC1CC1**

ion formed             atom  proton affinity (kJ/mol)
CSCC(=[OH+])C=CCC1CC1  O     891
C[SH+]CC(=O)C=CCC1CC1  S     865

**CSCC(=O)C=CCC=O**

ion formed           atom  proton affinity (kJ/mol)
CSCC(=[OH+])C=CCC=O  O     882
C[SH+]CC(=O)C=CCC=O  S     859

**CSCC(=O)C=CCCO**

ion formed          atom  proton affinity (kJ/mol)
CSCC(=[OH+])C=CCCO  O     887
C[SH+]CC(=O)C=CCCO  S     867

**CSCC(=O)C=CCCc1ccccc1**

ion formed                 atom  proton affinity (kJ/mol)
CSCC(=[OH+])C=CCCc1ccccc1  O     879
C[SH+]CC(=O)C=CCCc1ccccc1  S     868

**CSCC(=O)C=CCN**

ion formed          atom  proton affinity (kJ/mol)
CSCC(=O)C=CC[NH3+]  N     953
CSCC(=[OH+])C=CCN   O     892
C[SH+]CC(=O)C=CCN   S     857

**CSCC(=O)C=CCNC(C)=O**

ion formed               atom  proton affinity (kJ/mol)
CSCC(=O)C=CCNC(C)=[OH+]  O     928
CSCC(=[OH+])C=CCNC(C)=O  O     903
C[SH+]CC(=O)C=CCNC(C)=O  S     867

**CSCC(=O)C=CCO**

ion formed         atom  proton affinity (kJ/mol)
CSCC(=[OH+])C=CCO  O     897
C[SH+]CC(=O)C=CCO  S     860

**CSCC(=O)C=CCS**

ion formed         atom  proton affinity (kJ/mol)
CSCC(=[OH+])C=CCS  O     876
C[SH+]CC(=O)C=CCS  S     854